Bond dissociation enthalpy by substituent, calculated (gas phase, 298.15 K, ±2 kJ/mol):

substituent: molecule; product; bond dissociation enthalpy (kJ/mol)
isopropenyl: C=C(C)C(CNC(C)=O)(OC)OC; C=C(C)[C](CNC(C)=O)OC + C[O]; 325
4-pyridyl: COC(CNC(C)=O)(OC)c1ccncc1; C[O] + CO[C](CNC(C)=O)c1ccncc1; 339
dimethylphosphino: COC(CNC(C)=O)(OC)P(C)C; C[O] + CO[C](CNC(C)=O)P(C)C; 351
mercapto: COC(S)(CNC(C)=O)OC; C[O] + CO[C](S)CNC(C)=O; 355
isopropyl: COC(CNC(C)=O)(OC)C(C)C; C[O] + CO[C](CNC(C)=O)C(C)C; 372
H: COC(CNC(C)=O)OC; C[O] + CO[CH]CNC(C)=O; 374
fluoro: COC(F)(CNC(C)=O)OC; C[O] + CO[C](F)CNC(C)=O; 414